Computed positions (Å), a relaxed molecule. Atoms in the order of the SMILES, hydrogens last

C=CC/C=C\C=N/O:

{"atoms": ["C", "C", "C", "C", "C", "C", "N", "O", "H", "H", "H", "H", "H", "H", "H", "H", "H"],
 "positions": [[-0.011, 1.403, -2.142], [0.916, 0.451, -2.057], [1.367, -0.216, -0.784], [0.892, 0.468, 0.459], [-0.102, 0.07, 1.268], [-0.912, -1.113, 1.032], [-1.842, -1.571, 1.79], [-1.998, -0.793, 2.945], [-0.519, 1.777, -1.263], [-0.284, 1.826, -3.097], [1.398, 0.099, -2.962], [2.459, -0.234, -0.773], [1.057, -1.262, -0.802], [1.406, 1.389, 0.712], [-0.339, 0.652, 2.146], [-0.777, -1.698, 0.133], [-2.712, -1.249, 3.397]]}

Angles: C1–C2–C3 125°, C2–C3–C4 114°, C3–C4–C5 127°, C4–C5–C6 124°, C5–C6–N7 127°, C6–N7–O8 112°